Isomers, computed (isolated molecules, 298.15 K, ±0.9 kcal/mol):

**C16H18FN3OS**

isomer: ΔH relative to the lowest isomer listed (kcal/mol)
- CSc1cncc2ccc(C(=O)NC[C@H]3NC[C@@]3(C)F)cc12: 0.0
- C[C@H]1CCC[C@@H]1/C(NO)=C(/S)c1cccc2c(F)cnnc12: 61.0

**C10H14BN5O3**

- C[C@H](CB(O)O)n1cnnc1OCc1ccnnc1: 0.0
- C#COB(O)[C@H]1CC[C@@H](Cc2ncnc(NN)n2)O1: 23.8